## Isomers of C8H7FO3, computed (isolated molecules, 298.15 K, from a machine-learned potential, ±0.2 kcal/mol)

isomer,enthalpy above the lowest of these (kcal/mol)
O=C(/C=C(\O)c1ccco1)CF,0.0
O=C(/C=C(/O)c1ccco1)CF,10.9